## Tautomeric equilibria, computed (gas phase, 298.15 K, ±2 kJ/mol)

tautomer A	tautomer B	ΔH (A to B) (kJ/mol)	ΔG (A to B) (kJ/mol)
C#CC(N)C(O)=NCC	C#CC(N)C(=O)NCC	-59	-61
C#CC(N)=C(O)NCC	C#CC(N)C(=O)NCC	-61	-62
C#CC(=N)C(O)NCC	C#CC(N)C(=O)NCC	-83	-84
COC(O)=C1CN(N(C)C)CCO1	COC(=O)C1CN(N(C)C)CCO1	-101	-99
C=C(O)Nc1cccnc1ON=O	CC(=O)Nc1cccnc1ON=O	-109	-112
CC(O)=Nc1cccnc1ON=O	CC(=O)Nc1cccnc1ON=O	-47	-50
C=C(O)OCOCC(F)(F)F	CC(=O)OCOCC(F)(F)F	-107	-110